# Enthalpies of homolysis (calculated, gas phase, 298.15 K, from a machine-learned potential, ±1.9 kJ/mol)

## CP(C)(=O)CCO

bond	radicals formed	enthalpy of homolysis (kJ/mol)
C-P	methyl radical, [CH3] + C[P](=O)CCO	364.8
C-P	C[P](C)=O + [CH2]CO	370.6
C-C	[CH2]P(C)(C)=O + [CH2]O	376.9
C-H	CP(C)(=O)C[CH]O + hydrogen atom, [H]	386.5
C-O	[CH2]CP(C)(C)=O + hydroxyl radical, [OH]	404.7
C-H	CP(C)(=O)[CH]CO + hydrogen atom, [H]	415.3
C-H	[CH2]P(C)(=O)CCO + hydrogen atom, [H]	431.6
O-H	CP(C)(=O)CC[O] + hydrogen atom, [H]	452.5

## CP(C)(=O)CCc1ccccc1

bond	radicals formed	enthalpy of homolysis (kJ/mol)
C-C	[CH2]P(C)(C)=O + benzyl radical, [CH2]c1ccccc1	329.3
C-P	methyl radical, [CH3] + C[P](=O)CCc1ccccc1	361.0
C-P	C[P](C)=O + [CH2]Cc1ccccc1	362.3
C-H	CP(C)(=O)C[CH]c1ccccc1 + hydrogen atom, [H]	367.2
C-H	CP(C)(=O)[CH]Cc1ccccc1 + hydrogen atom, [H]	412.1
C-H	[CH2]P(C)(=O)CCc1ccccc1 + hydrogen atom, [H]	430.3
C-C	[CH2]CP(C)(C)=O + phenyl radical, [c]1ccccc1	431.1
C-H	CP(C)(=O)CCc1[c]cccc1 + hydrogen atom, [H]	469.4
C-H	CP(C)(=O)CCc1c[c]ccc1 + hydrogen atom, [H]	470.5
C-H	CP(C)(=O)CCc1cc[c]cc1 + hydrogen atom, [H]	472.0

## CP(C)(=O)CF

bond	radicals formed	enthalpy of homolysis (kJ/mol)
C-P	C[P](C)=O + [CH2]F	343.8
C-P	methyl radical, [CH3] + C[P](=O)CF	367.5
C-H	CP(C)(=O)[CH]F + hydrogen atom, [H]	410.1
C-H	[CH2]P(C)(=O)CF + hydrogen atom, [H]	432.0
C-F	[CH2]P(C)(C)=O + fluorine atom, [F]	451.2

## CP(C)(=O)CN

bond	radicals formed	enthalpy of homolysis (kJ/mol)
C-P	C[P](C)=O + [CH2]N	321.5
C-N	[CH2]P(C)(C)=O + amino radical, [NH2]	354.7
C-P	methyl radical, [CH3] + C[P](=O)CN	361.7
C-H	CP(C)(=O)[CH]N + hydrogen atom, [H]	363.2
N-H	CP(C)(=O)C[NH] + hydrogen atom, [H]	415.6
C-H	[CH2]P(C)(=O)CN + hydrogen atom, [H]	430.5

## CP(C)(=O)COc1ccccc1

bond	radicals formed	enthalpy of homolysis (kJ/mol)
C-O	[CH2]P(C)(C)=O + phenoxy radical, [O]c1ccccc1	268.2
C-P	C[P](C)=O + [CH2]Oc1ccccc1	335.8
C-P	methyl radical, [CH3] + C[P](=O)COc1ccccc1	366.7
C-H	CP(C)(=O)[CH]Oc1ccccc1 + hydrogen atom, [H]	393.8
C-O	CP(C)(=O)C[O] + phenyl radical, [c]1ccccc1	406.6
C-H	[CH2]P(C)(=O)COc1ccccc1 + hydrogen atom, [H]	431.7
C-H	CP(C)(=O)COc1c[c]ccc1 + hydrogen atom, [H]	471.3
C-H	CP(C)(=O)COc1[c]cccc1 + hydrogen atom, [H]	472.3
C-H	CP(C)(=O)COc1cc[c]cc1 + hydrogen atom, [H]	476.1

## CP(C)(=O)CS(C)(=O)=O

bond	radicals formed	enthalpy of homolysis (kJ/mol)
C-S	[CH2]P(C)(C)=O + C[S](=O)=O	306.0
C-S	CP(C)(=O)C[S](=O)=O + methyl radical, [CH3]	307.7
C-P	methyl radical, [CH3] + C[P](=O)CS(C)(=O)=O	363.0
C-P	C[P](C)=O + [CH2]S(C)(=O)=O	372.8
C-H	CP(C)(=O)[CH]S(C)(=O)=O + hydrogen atom, [H]	427.6
C-H	[CH2]P(C)(=O)CS(C)(=O)=O + hydrogen atom, [H]	431.2
C-H	[CH2]S(=O)(=O)CP(C)(C)=O + hydrogen atom, [H]	436.5